# Calculated bond lengths and angles (gas phase, atoms numbered as in the SMILES, hydrogens last)

## CN(CC(F)(F)F)c1nncnc1NO

bond,length (Å)
C1-N2,1.464
N2-C3,1.455
C3-C4,1.514
C4-F5,1.340
C4-F6,1.334
C4-F7,1.335
N2-C8,1.398
C8:N9,1.309
N9:N10,1.356
N10:C11,1.310
C11:N12,1.349
N12:C13,1.313
C13-N14,1.363
N14-O15,1.401
C13:C8,1.432

angle,value (degrees)
C1-N2-C3,113.2
C1-N2-C8,114.3
C3-N2-C8,115.3
N2-C3-C4,112.6
C3-C4-F5,111.9
C3-C4-F6,109.6
C3-C4-F7,113.1
F5-C4-F6,107.5
F5-C4-F7,106.9
F6-C4-F7,107.5
N2-C8-N9,119.2
N2-C8-C13,120.7
N9-C8-C13,119.9
C8-N9-N10,120.0

## CN(CC(F)F)[C@H]1[C@H](CO)[C@]2(C)[C@H]1CN[C@H]1CCCC[C@H]12

bond,length (Å)
C1-N2,1.454
N2-C3,1.457
C3-C4,1.507
C4-F5,1.358
C4-F6,1.368
N2-C7,1.451
C7-C8,1.546
C8-C9,1.513
C9-O10,1.421
C8-C11,1.559
C11-C12,1.528
C11-C13,1.560
C13-C14,1.529
C14-N15,1.458
N15-C16,1.461
C16-C17,1.523
C17-C18,1.522
C18-C19,1.521
C19-C20,1.525
C20-C21,1.533
C13-C7,1.557
C21-C16,1.534
C21-C11,1.539

angle,value (degrees)
C1-N2-C3,111.4
C1-N2-C7,110.5
C3-N2-C7,113.7
N2-C3-C4,109.8
C3-C4-F5,110.2
C3-C4-F6,110.2
F5-C4-F6,106.6
N2-C7-C8,119.5
N2-C7-C13,117.0
C8-C7-C13,88.2
C7-C8-C9,122.5
C7-C8-C11,88.0
C9-C8-C11,117.4
C8-C9-O10,114.1

## CN(CC(F)F)[C@H]1[C@H](CO)[C@@]2(C)[C@@H]1CN[C@@H]1CCCC[C@H]12

bond,length (Å)
C1-N2,1.457
N2-C3,1.452
C3-C4,1.508
C4-F5,1.358
C4-F6,1.362
N2-C7,1.455
C7-C8,1.554
C8-C9,1.510
C9-O10,1.427
C8-C11,1.570
C11-C12,1.528
C11-C13,1.555
C13-C14,1.524
C14-N15,1.455
N15-C16,1.457
C16-C17,1.521
C17-C18,1.525
C18-C19,1.525
C19-C20,1.526
C20-C21,1.528
C13-C7,1.548
C21-C16,1.528
C21-C11,1.536

angle,value (degrees)
C1-N2-C3,110.1
C1-N2-C7,110.5
C3-N2-C7,111.6
N2-C3-C4,110.5
C3-C4-F5,110.0
C3-C4-F6,109.5
F5-C4-F6,107.0
N2-C7-C8,113.8
N2-C7-C13,115.1
C8-C7-C13,89.6
C7-C8-C9,113.3
C7-C8-C11,88.9
C9-C8-C11,121.4
C8-C9-O10,106.2

## CN(CC(F)F)[C@H]1[C@@H](CO)[C@@]2(C)[C@H]3CCCC[C@H]3NC[C@H]12

bond,length (Å)
C1-N2,1.463
N2-C3,1.453
C3-C4,1.517
C4-F5,1.361
C4-F6,1.361
N2-C7,1.460
C7-C8,1.576
C8-C9,1.518
C9-O10,1.417
C8-C11,1.573
C11-C12,1.537
C11-C13,1.533
C13-C14,1.525
C14-C15,1.540
C15-C16,1.535
C16-C17,1.520
C17-C18,1.534
C18-N19,1.471
N19-C20,1.468
C20-C21,1.511
C21-C7,1.535
C21-C11,1.537
C18-C13,1.573

angle,value (degrees)
C1-N2-C3,113.2
C1-N2-C7,110.4
C3-N2-C7,113.6
N2-C3-C4,116.1
C3-C4-F5,109.0
C3-C4-F6,110.9
F5-C4-F6,106.8
N2-C7-C8,118.7
N2-C7-C21,119.4
C8-C7-C21,86.8
C7-C8-C9,113.1
C7-C8-C11,85.9
C9-C8-C11,118.5
C8-C9-O10,111.4

## CN(CC(F)F)c1ccccc1S(=O)(=O)c1nnc[nH]1

bond,length (Å)
C1-N2,1.461
N2-C3,1.457
C3-C4,1.512
C4-F5,1.361
C4-F6,1.363
N2-C7,1.429
C7:C8,1.393
C8:C9,1.391
C9:C10,1.389
C10:C11,1.389
C11:C12,1.390
C12-S13,1.763
S13=O14,1.435
S13=O15,1.426
S13-C16,1.758
C16:N17,1.307
N17:N18,1.377
N18:C19,1.313
C19:N20,1.353
C12:C7,1.400
N20:C16,1.354

angle,value (degrees)
C1-N2-C3,114.1
C1-N2-C7,113.3
C3-N2-C7,110.3
N2-C3-C4,114.8
C3-C4-F5,111.7
C3-C4-F6,112.1
F5-C4-F6,106.3
N2-C7-C8,122.3
N2-C7-C12,119.6
C8-C7-C12,118.1
C7-C8-C9,120.7
C8-C9-C10,120.6
C9-C10-C11,119.7
C10-C11-C12,119.5

## CN(CC(N)=O)[C@H]1CCCOCO1

bond,length (Å)
C1-N2,1.460
N2-C3,1.458
C3-C4,1.521
C4-N5,1.354
C4=O6,1.216
N2-C7,1.445
C7-C8,1.521
C8-C9,1.526
C9-C10,1.521
C10-O11,1.424
O11-C12,1.399
C12-O13,1.402
O13-C7,1.435

angle,value (degrees)
C1-N2-C3,110.9
C1-N2-C7,113.7
C3-N2-C7,110.3
N2-C3-C4,113.1
C3-C4-N5,114.4
C3-C4-O6,121.7
N5-C4-O6,123.8
N2-C7-C8,113.3
N2-C7-O13,110.6
C8-C7-O13,107.3
C7-C8-C9,112.4
C8-C9-C10,114.7
C9-C10-O11,110.3
C10-O11-C12,114.2